**Heats of reaction (computed, isolated molecules, 298.15 K, ±3 kJ/mol)**

| reaction | heat of reaction (kJ/mol) |
| --- | --- |
| COCC=CN(C)CN(C)C + hydrogen bromide (Br) → COCCC(Br)N(C)CN(C)C | -77.0 |
| CC(=O)Oc1ccc(-c2ccccc2)s1 + chlorine (ClCl) → O=C(CCl)Oc1ccc(-c2ccccc2)s1 + hydrogen chloride (Cl) | -93.6 |
| CN1CCOC(Br)C1 + ammonia (N) → CN1CCOC(N)C1 + hydrogen bromide (Br) | -3.0 |
| [N-]=[N+]=NCC(=O)CS + chlorine (ClCl) → [N-]=[N+]=NC(Cl)C(=O)CS + hydrogen chloride (Cl) | -121.3 |